# Computed enthalpies of isomers (gas phase, 298.15 K, from a machine-learned potential, ±0.3 kcal/mol)

## C8H14O4

isomer: ΔH relative to the lowest isomer listed (kcal/mol)
O=C1OC[C@@H](CCO)[C@@H]1CCO: 0.0
O=C1OC[C@@H](CCO)[C@H]1CCO: 2.0

## C12H16N8O2S

O=C(Nc1cncs1)N[C@H]1CC[C@@H](NC(=O)c2nn[nH]n2)CC1: 0.0
O=C(Nc1cncs1)N[C@H]1CC[C@H](NC(=O)c2nn[nH]n2)CC1: 0.3

## C13H22F3N3O4

CN(CF)CO[C@@]1(O)C[C@H](C(F)F)O[C@@H](/C=N/[C@@H]2CCNC2)O1: 0.0
CN(CF)CO[C@@]1(O)C[C@@H](C(F)F)O[C@H](/C=N/[C@H]2CCNC2)O1: 0.7
CN(CF)CO[C@@]1(O)C[C@@H](C(F)F)O[C@@H](/C=N\[C@@H]2CCNC2)O1: 0.8
CN(CF)CO[C@@]1(O)C[C@@H](C(F)F)O[C@H](/C=N/[C@@H]2CCNC2)O1: 1.2

## C10H19OP

C=CO[C@@H](/C=C/C(C)C)P(C)C: 0.0
C=CO[C@@H](/C=C\C(C)C)P(C)C: 0.7